**Reaction energies, computed (isolated molecules, 298.15 K, machine-learned potential, ±3 kJ/mol)**

reaction: ΔH (kJ/mol), Gibbs energy of reaction (kJ/mol)
- C=Cc1cc([N+](=O)[O-])c(O)o1 + water (O) → C=Cc1ccc(O)o1 + nitric acid (O[N+](=O)[O-]): 144, 134
- C=Cc1oc(O)cc1[N+](=O)[O-] + water (O) → C=Cc1ccc(O)o1 + nitric acid (O[N+](=O)[O-]): 115, 110